**Bond strengths (computed, isolated molecules, 298.15 K, ±0.5 kcal/mol)**

CCc1ccc(C(N)=O)cc1:

| bond | radicals formed | bond dissociation enthalpy (kcal/mol) |
| --- | --- | --- |
| C-C | [CH3] + [CH2]c1ccc(C(N)=O)cc1 | 77.1 |
| C-H | C[CH]c1ccc(C(N)=O)cc1 + [H] | 86.9 |
| C-N | CCc1ccc([C]=O)cc1 + [NH2] | 97.7 |
| C-C | CCc1cc[c]cc1 + N[C]=O | 101.0 |
| C-H | [CH2]Cc1ccc(C(N)=O)cc1 + [H] | 101.9 |
| C-C | [CH2]C + NC(=O)c1cc[c]cc1 | 102.7 |
| N-H | CCc1ccc(C([NH])=O)cc1 + [H] | 110.2 |
| C-H | CCc1c[c]c(C(N)=O)cc1 + [H] | 110.6 |
| C-H | CCc1[c]cc(C(N)=O)cc1 + [H] | 112.7 |

CCc1ccc(C=O)cc1:

| bond | radicals formed | bond dissociation enthalpy (kcal/mol) |
| --- | --- | --- |
| C-C | [CH3] + [CH2]c1ccc(C=O)cc1 | 76.7 |
| C-H | C[CH]c1ccc(C=O)cc1 + [H] | 86.3 |
| C-H | CCc1ccc([C]=O)cc1 + [H] | 90.8 |
| C-C | CCc1cc[c]cc1 + [CH]=O | 99.8 |
| C-H | [CH2]Cc1ccc(C=O)cc1 + [H] | 101.9 |
| C-C | [CH2]C + O=Cc1cc[c]cc1 | 102.8 |
| C-H | CCc1[c]cc(C=O)cc1 + [H] | 112.9 |
| C-H | CCc1c[c]c(C=O)cc1 + [H] | 113.2 |

CCc1ccc(CC)cc1:

| bond | radicals formed | bond dissociation enthalpy (kcal/mol) |
| --- | --- | --- |
| C-C | [CH3] + [CH2]c1ccc(CC)cc1 | 77.2 |
| C-H | C[CH]c1ccc(CC)cc1 + [H] | 87.3 |
| C-H | [CH2]Cc1ccc(CC)cc1 + [H] | 101.8 |
| C-C | [CH2]C + CCc1cc[c]cc1 | 102.2 |
| C-H | CCc1[c]cc(CC)cc1 + [H] | 112.3 |